## Bonds broken and formed (computed, gas phase, 298.15 K, bond dissociation enthalpies in kcal/mol, ±0.5 kcal/mol)

NCCC(N)CCN + CCl -> CCN + NCCC(N)CCl: ΔH -3.2 kcal/mol
  broken: C-C in NCCC(N)CCN 82.1, C-Cl in CCl 83.6
  formed: C-C in CCN 82.5, C-Cl in NCCC(N)CCl 86.4

CP(C)CC(=O)OC(=O)CN + CCl -> CN + CP(C)CC(=O)OC(=O)CCl: ΔH 5.8 kcal/mol
  broken: N-C in CP(C)CC(=O)OC(=O)CN 82.2, C-Cl in CCl 83.6
  formed: N-C in CN 84.2, C-Cl in CP(C)CC(=O)OC(=O)CCl 75.8